Bond dissociation enthalpies (calculated, isolated molecules, 298.15 K, some bonds left out, machine-learned potential, ±0.02 eV)

COC(=O)C1CCOC1

bond: radicals formed | bond dissociation enthalpy (eV)
C-O: [CH3] (methyl radical) + [O]C(=O)C1CCOC1 | 3.817
C-H: COC(=O)[C]1CCOC1 + [H] (hydrogen atom) | 3.935
C-C: CO[C]=O + [CH]1CCOC1 | 3.962
C-H: COC(=O)C1[CH]OCC1 + [H] (hydrogen atom) | 4.038
C-H: COC(=O)C1C[CH]OC1 + [H] (hydrogen atom) | 4.091
C-H: COC(=O)C1[CH]COC1 + [H] (hydrogen atom) | 4.309
C-H: [CH2]OC(=O)C1CCOC1 + [H] (hydrogen atom) | 4.315
C-O: C[O] (methoxy radical) + O=[C]C1CCOC1 | 4.366

COC(=O)C1COC(C(=O)OO)C1

O-O: COC(=O)C1COC(C([O])=O)C1 + [OH] (hydroxyl radical) | 1.998
C-O: COC(=O)C1COC([C]=O)C1 + [O]O | 3.526
C-H: COC(=O)C1CO[C](C(=O)OO)C1 + [H] (hydrogen atom) | 3.701
C-O: [CH3] (methyl radical) + [O]C(=O)C1COC(C(=O)OO)C1 | 3.852
C-C: CO[C]=O + O=C(OO)C1C[CH]CO1 | 3.966
C-H: COC(=O)[C]1COC(C(=O)OO)C1 + [H] (hydrogen atom) | 3.973
C-H: COC(=O)C1[CH]OC(C(=O)OO)C1 + [H] (hydrogen atom) | 4.115
O-H: COC(=O)C1COC(C(=O)O[O])C1 + [H] (hydrogen atom) | 4.234
C-H: [CH2]OC(=O)C1COC(C(=O)OO)C1 + [H] (hydrogen atom) | 4.328
C-H: COC(=O)C1[CH]C(C(=O)OO)OC1 + [H] (hydrogen atom) | 4.355
C-O: C[O] (methoxy radical) + O=[C]C1COC(C(=O)OO)C1 | 4.389